Distorted molecules, calculated forces (kJ/mol/Å, ±0.9) and positions (Å). Atoms in the order of the SMILES, hydrogens last

## C=C[C@H](Cl)CC(N)=O

Energy above the relaxed shape: 634.1 kJ/mol

16
forces, positions
C 944.1 743.4 579.3 -2.552 -1.132 -1.370
C -396.0 -468.6 32.6 -1.263 -0.245 -1.378
C -344.3 -542.4 -137.5 -0.576 0.260 -0.080
Cl 53.7 574.2 -15.6 -0.456 1.837 -0.379
C -175.5 812.8 -572.4 0.886 -0.387 0.171
C 584.4 -125.2 -913.3 1.162 0.356 1.352
N 917.5 547.9 47.6 2.349 0.766 1.413
O -1013.3 -278.2 1472.0 0.602 0.055 2.226
H -284.1 -297.7 -710.5 -2.759 -1.421 -2.225
H -182.6 -83.6 169.8 -2.875 -1.099 -0.400
H 10.3 33.2 19.7 -0.749 -0.186 -2.336
H 280.2 60.8 -90.9 -1.477 0.004 0.692
H -65.4 -86.1 86.8 1.483 -0.074 -0.738
H -91.3 -731.3 106.6 0.567 -1.269 0.232
H -160.1 -96.6 14.4 2.818 1.273 2.190
H -77.6 -62.6 -88.6 2.903 1.141 0.657

## C[C@H](N)N=O

Energy above the relaxed shape: 116.6 kJ/mol

11
forces, positions
C -6.1 14.0 -10.4 0.670 0.428 -1.022
C -103.5 14.6 38.3 0.275 0.010 0.381
N 14.7 -12.3 -3.8 -0.345 -1.273 0.403
N -582.6 -168.9 167.5 -0.545 1.167 0.930
O 672.3 144.3 -203.7 -1.886 0.795 1.316
H 1.4 -2.8 5.1 1.385 -0.281 -1.427
H 0.3 -1.3 -1.3 1.108 1.424 -1.017
H 2.5 -0.6 3.7 -0.210 0.444 -1.667
H 0.4 5.7 6.6 1.151 0.013 1.032
H 0.9 3.8 -2.4 -0.667 -1.505 1.333
H -0.1 3.5 0.5 -1.159 -1.284 -0.197

## C/C=C/c1ccc(OC)cc1

Energy above the relaxed shape: 550.8 kJ/mol

23
forces, positions
C -123.8 -557.3 -620.2 -0.190 -1.768 4.260
C -56.8 -135.3 464.8 -0.231 -1.600 2.575
C -67.7 -159.6 -510.6 0.101 -0.399 2.132
C 463.4 1262.5 1011.0 -0.028 -0.256 0.539
C -328.5 -1018.4 -572.4 -0.329 -1.027 -0.345
C 378.6 1048.3 371.7 -0.449 -0.779 -1.674
C -413.8 -671.9 -219.1 0.004 0.566 -2.166
O -19.4 -471.7 460.9 -0.224 0.815 -3.568
C 276.2 247.8 -365.4 0.205 1.991 -3.920
C 291.1 593.0 115.7 0.255 1.405 -1.196
C -253.6 -756.6 -34.8 0.356 1.210 0.136
H 177.4 500.1 259.7 0.049 -0.992 4.775
H -70.4 31.2 59.0 0.550 -2.588 4.362
H 6.2 -51.6 25.9 -1.207 -2.040 4.517
H 94.8 263.9 54.3 -0.629 -2.601 2.082
H -22.2 -24.8 40.4 0.514 0.464 2.630
H 3.0 123.5 -37.7 -0.522 -2.114 -0.052
H -231.9 -735.9 -723.0 -0.617 -1.376 -2.327
H -77.6 199.4 104.9 -0.397 2.729 -3.514
H -166.5 -3.3 -56.2 1.332 2.163 -3.695
H 94.3 62.8 68.6 -0.045 1.983 -5.017
H -39.2 38.3 -53.6 0.682 2.373 -1.443
H 86.2 215.5 156.1 0.684 1.798 0.891

## C=CCC(=C=O)CNC(C)=O

Energy above the relaxed shape: 722.3 kJ/mol

22
forces, positions
C -885.6 -2235.1 -404.6 0.042 -0.776 -2.579
C -14.5 326.6 -24.9 0.230 -1.867 -1.740
C -506.4 -1043.5 122.7 0.962 -1.356 -0.439
C 551.8 -205.4 -385.7 -0.296 -1.416 0.686
C -285.7 -393.8 306.1 -0.223 -2.353 1.523
O 167.7 127.4 -68.3 -0.560 -3.280 2.200
C -214.3 594.3 597.6 -1.125 -0.375 0.611
N 7.1 -75.1 -758.1 -0.430 0.868 1.185
C -107.0 274.0 -393.0 0.108 1.771 0.353
C 30.4 153.2 132.2 0.718 2.970 1.057
O 26.9 -133.1 384.6 0.027 1.850 -0.939
H 774.1 1707.1 149.4 0.395 -0.030 -2.521
H 61.2 222.9 192.9 -0.378 -1.272 -3.599
H 163.5 285.5 87.4 -0.276 -2.956 -1.934
H 256.6 426.7 -19.9 1.368 -0.484 -0.286
H 40.4 250.4 -14.5 1.466 -2.378 -0.140
H -94.4 88.4 -476.4 -1.496 0.026 -0.207
H -74.1 -195.7 44.4 -1.972 -0.171 1.259
H 60.8 52.9 633.7 -0.234 1.150 2.023
H -65.5 -251.1 100.7 0.523 4.060 0.610
H 85.4 56.4 -297.3 0.528 2.899 2.270
H 21.5 -32.9 90.7 1.768 2.942 0.740

## CP(C)CC=C=CC(F)(F)F

Energy above the relaxed shape: 68.5 kJ/mol

21
forces, positions
C 1.9 -0.8 -3.5 -1.988 -0.179 -1.150
P 2.3 1.5 2.8 -1.348 -1.769 -0.496
C -1.2 -2.1 -1.6 -2.566 -2.053 0.847
C 1.8 -2.6 -2.0 0.036 -1.106 0.547
C -2.4 0.7 1.7 1.189 -0.673 -0.307
C -3.6 1.2 -8.6 1.556 0.571 -0.461
C 7.2 -62.3 -34.8 1.920 1.818 -0.599
C 256.9 -616.9 -388.5 2.938 2.456 0.288
F -400.3 798.5 478.6 2.485 3.390 0.850
F 90.6 -21.6 -74.2 3.982 2.908 -0.421
F 52.8 -98.9 27.4 3.412 1.625 1.213
H -1.2 -0.9 1.3 -1.260 0.250 -1.838
H -1.1 0.3 -0.3 -2.908 -0.362 -1.704
H -0.1 1.5 1.9 -2.189 0.536 -0.352
H -0.3 -0.2 0.1 -3.535 -2.292 0.409
H 0.0 0.8 0.1 -2.255 -2.904 1.452
H 0.2 1.1 1.0 -2.676 -1.178 1.489
H -0.6 0.8 0.7 -0.320 -0.278 1.163
H -0.5 -0.9 1.4 0.356 -1.913 1.209
H -0.7 -0.7 -2.0 1.727 -1.438 -0.854
H -1.9 1.6 -1.5 1.507 2.462 -1.364

## C[S@](=O)[C@H](C#N)CCO

Energy above the relaxed shape: 15.6 kJ/mol

18
forces, positions
C -16.1 163.9 -12.3 -1.541 -2.015 0.788
S -14.7 83.3 102.6 0.069 -1.243 0.628
O -3.2 -58.9 -66.0 0.270 -0.503 1.930
C 153.4 -41.7 19.9 -0.447 0.088 -0.547
C -43.9 22.1 -83.6 -1.017 -0.593 -1.675
N 3.6 -12.5 10.8 -1.452 -1.102 -2.619
C -101.2 -20.9 100.0 0.790 0.942 -0.976
C -31.4 -3.8 44.6 1.394 1.789 0.134
O 13.4 8.4 -7.0 2.274 1.094 0.979
H -29.6 -46.7 -72.0 -1.802 -2.466 -0.136
H 29.1 -15.3 -21.3 -2.276 -1.258 1.099
H 21.2 -114.5 103.6 -1.452 -2.715 1.560
H -49.3 27.4 22.5 -1.157 0.680 -0.003
H -12.4 58.1 -68.1 0.408 1.582 -1.738
H 60.9 -52.2 -39.7 1.533 0.305 -1.392
H 20.6 -22.3 -0.7 0.587 2.303 0.686
H 22.4 41.2 -45.2 1.998 2.560 -0.301
H -22.7 -15.8 11.9 1.757 0.561 1.590

## CCCC(=O)C[C@H](O)CF

Energy above the relaxed shape: 487.6 kJ/mol

23
forces, positions
C -18.8 601.5 695.8 -0.930 -0.405 3.681
C 211.6 -463.8 -528.4 -1.310 -0.241 2.362
C -325.4 -476.0 50.7 -0.039 0.131 1.418
C 984.1 90.5 683.9 -0.453 0.031 -0.116
O -848.8 -197.5 -377.0 -1.494 -0.257 -0.398
C -796.0 -455.8 -603.4 0.824 0.089 -0.875
C 562.1 430.6 -292.9 0.304 0.174 -2.378
O -387.3 -243.5 438.1 -0.272 -0.815 -3.101
C 7.2 130.1 -73.9 1.529 0.434 -3.342
F 57.3 21.8 68.1 2.232 1.546 -2.899
H 57.4 -92.3 -61.7 -0.113 -0.936 4.107
H 2.7 -238.0 -27.3 -0.645 0.773 3.997
H 44.4 -86.6 -82.4 -1.774 -0.406 4.426
H -167.2 191.5 -18.1 -2.196 0.227 2.153
H 43.7 117.7 -61.0 -1.616 -1.322 2.092
H -102.6 143.9 -105.8 0.765 -0.642 1.752
H 145.8 362.8 93.3 0.240 1.066 1.616
H 169.5 -259.8 87.7 1.249 -0.830 -0.889
H 478.1 623.7 186.2 1.338 0.829 -0.649
H -110.6 58.5 72.5 -0.181 1.112 -2.564
H 34.0 -118.1 -311.7 -0.931 -0.938 -2.286
H -59.9 -121.4 165.0 1.326 0.774 -4.429
H 18.7 -19.7 2.5 2.189 -0.425 -3.354

## CO/C(CC1CC1)=N\C[Si](C)(C)C

Energy above the relaxed shape: 1084.7 kJ/mol

34
forces, positions
C -111.2 422.9 717.0 -2.107 1.878 -1.636
O -267.6 1160.0 -1325.8 -0.973 1.760 -0.382
C -929.4 -982.3 323.4 -1.057 0.832 0.279
C 29.4 925.0 -1091.5 -2.479 -0.126 0.598
C 34.3 -493.9 237.3 -2.219 -1.167 1.363
C -357.7 88.7 1665.0 -1.554 -2.377 0.758
C -55.4 -212.1 -183.7 -3.169 -2.261 1.236
N 950.0 -372.1 939.3 -0.234 0.638 1.060
C -110.2 215.2 -692.2 1.041 1.300 1.039
Si 115.1 3.6 209.0 2.267 0.463 -0.229
C 69.4 -235.4 -272.4 1.494 0.012 -1.804
C 67.9 -220.8 576.8 2.623 -1.152 0.509
C -287.3 167.3 -395.7 3.934 1.380 -0.380
H 28.3 -20.4 -37.1 -1.796 2.735 -2.200
H -15.7 -278.6 -153.6 -2.351 0.972 -1.996
H 258.1 -92.8 -286.2 -3.082 2.244 -0.827
H 44.5 -239.2 99.0 -3.177 0.812 0.669
H 18.4 48.2 346.0 -2.705 -0.469 -0.660
H 93.3 35.1 219.4 -2.015 -0.933 2.339
H 107.1 -155.8 -1619.7 -1.500 -2.510 -0.077
H -8.6 112.1 32.1 -1.054 -3.192 1.306
H 191.6 69.5 112.3 -4.023 -2.362 0.453
H 16.1 -34.6 49.4 -3.433 -2.805 2.113
H 118.5 46.0 341.8 1.494 1.616 1.872
H 27.3 -225.4 176.3 0.933 2.408 0.377
H -36.0 52.1 48.2 0.605 -0.620 -1.745
H -36.9 154.4 197.9 2.075 -0.700 -2.581
H -66.6 97.4 -68.4 1.322 0.870 -2.397
H 100.7 -2.6 -133.2 1.657 -1.590 0.942
H -139.6 163.5 -282.4 3.214 -1.329 1.726
H -38.2 -60.0 -121.2 3.348 -1.853 0.141
H 123.2 44.9 239.3 4.326 1.607 0.531
H -5.1 -17.7 34.9 4.636 0.923 -1.081
H 72.4 -162.1 98.8 3.640 2.404 -0.900